Bond lengths and angles (calculated, gas phase, atoms numbered as in the SMILES, hydrogens last)

O=C(OB(O)c1ncccn1)O[C@@H]1OCCN[C@H]2NCCC[C@H]21:

bond: length (Å)
- O1=C2: 1.209
- C2-O3: 1.330
- O3-B4: 1.402
- B4-O5: 1.335
- B4-C6: 1.578
- C6:N7: 1.343
- N7:C8: 1.332
- C8:C9: 1.387
- C9:C10: 1.386
- C10:N11: 1.333
- C2-O12: 1.329
- O12-C13: 1.430
- C13-O14: 1.393
- O14-C15: 1.425
- C15-C16: 1.525
- C16-N17: 1.456
- N17-C18: 1.459
- C18-N19: 1.459
- N19-C20: 1.458
- C20-C21: 1.524
- C21-C22: 1.523
- C22-C23: 1.528
- N11:C6: 1.343
- C23-C13: 1.519
- C23-C18: 1.543

angle: value (degrees)
- O1-C2-O3: 126.2
- O1-C2-O12: 125.2
- O3-C2-O12: 108.6
- C2-O3-B4: 122.3
- O3-B4-O5: 123.6
- O3-B4-C6: 115.5
- O5-B4-C6: 121.0
- B4-C6-N7: 116.9
- B4-C6-N11: 117.6
- N7-C6-N11: 125.5
- C6-N7-C8: 116.6
- N7-C8-C9: 122.3
- C8-C9-C10: 116.6
- C9-C10-N11: 122.3

C=CN(N)c1ncnc(C#N)n1:

bond: length (Å)
- C1=C2: 1.331
- C2-N3: 1.405
- N3-N4: 1.403
- N3-C5: 1.355
- C5:N6: 1.348
- N6:C7: 1.319
- C7:N8: 1.340
- N8:C9: 1.329
- C9-C10: 1.451
- C10#N11: 1.156
- C9:N12: 1.326
- N12:C5: 1.345

angle: value (degrees)
- C1-C2-N3: 123.8
- C2-N3-N4: 117.4
- C2-N3-C5: 122.5
- N4-N3-C5: 120.1
- N3-C5-N6: 118.5
- N3-C5-N12: 116.9
- N6-C5-N12: 124.7
- C5-N6-C7: 114.5
- N6-C7-N8: 126.8
- C7-N8-C9: 112.5
- N8-C9-C10: 116.5
- N8-C9-N12: 127.8
- C10-C9-N12: 115.7
- C9-C10-N11: 179.6

N#CC/C=C/[C@@H](C=O)C1CC1:

bond: length (Å)
- N1#C2: 1.156
- C2-C3: 1.466
- C3-C4: 1.503
- C4=C5: 1.330
- C5-C6: 1.495
- C6-C7: 1.514
- C7=O8: 1.206
- C6-C9: 1.518
- C9-C10: 1.504
- C10-C11: 1.504
- C11-C9: 1.498

angle: value (degrees)
- N1-C2-C3: 178.6
- C2-C3-C4: 111.5
- C3-C4-C5: 123.3
- C4-C5-C6: 123.6
- C5-C6-C7: 112.3
- C5-C6-C9: 112.1
- C7-C6-C9: 108.0
- C6-C7-O8: 124.6
- C6-C9-C10: 119.4
- C6-C9-C11: 118.9
- C10-C9-C11: 60.1
- C9-C10-C11: 59.7
- C10-C11-C9: 60.1